Enthalpies of isomers of C8H19BN4O3 (calculated, isolated molecules, 298.15 K, from a machine-learned potential, ±1.1 kJ/mol)

isomer: enthalpy above the lowest of these (kJ/mol)
CO[C@H]1C[C@H](B(O)O)[C@@]2(NN)C[C@@]2(CN)N1: 13.7
CO[C@H]1C[C@@H](B(O)O)[C@]2(NN)C[C@]2(CN)N1: 1.3
CO[C@H]1C[C@H](B(O)O)[C@]2(NN)C[C@]2(CN)N1: 0.0